Calculated isomers (gas phase, 298.15 K)

C11H11F3 (±0.6 kcal/mol):

isomer,relative enthalpy (kcal/mol)
CC(C)=Cc1ccc(C(F)(F)F)cc1,0.0
C/C(=C\c1ccc(C)cc1)C(F)(F)F,0.7
C/C=C(\C)c1ccc(C(F)(F)F)cc1,1.2
C/C(=C\Cc1ccccc1)C(F)(F)F,3.1

C11H18OS (±0.2 kcal/mol):

isomer,relative enthalpy (kcal/mol)
C1CC[C@@H]2O[C@@H]3CCSC[C@H]3[C@@H]2C1,0.0
C1CC[C@@H]2O[C@@H]3CCSC[C@@H]3[C@H]2C1,0.8
C1CC[C@@H]2O[C@@H]3CCSC[C@@H]3[C@@H]2C1,1.7
C1CC[C@@H]2O[C@@H]3CCSC[C@H]3[C@H]2C1,5.8